**Bonds broken and formed (calculated, isolated molecules, 298.15 K, bond dissociation enthalpies in kcal/mol, ±0.5 kcal/mol)**

O=NCCC(F)(F)F + methane, C -> CC(CC(F)(F)F)N=O + hydrogen, [H][H]
Broken: C-H in O=NCCC(F)(F)F 70.8, C-H in methane, C 104.7
Formed: C-C in CC(CC(F)(F)F)N=O 60.6, H-H in hydrogen, [H][H] 104.1
ΔH = 175.5 - 164.7 = 10.8 kcal/mol